Calculated bond strengths (isolated molecules, 298.15 K, some bonds left out, ±2 kJ/mol)

**CS(=O)(=O)COC(=O)C(O)S**

bond: radicals formed; bond dissociation enthalpy (kJ/mol)
O-H: CS(=O)(=O)COC(=O)C([O])S + [H]; 450.9
C-H: [CH2]S(=O)(=O)COC(=O)C(O)S + [H]; 444.0
C-H: CS(=O)(=O)[CH]OC(=O)C(O)S + [H]; 424.1
C-O: CS(=O)(=O)C[O] + O=[C]C(O)S; 424.1
S-H: CS(=O)(=O)COC(=O)C(O)[S] + [H]; 373.5
C-C: CS(=O)(=O)CO[C]=O + O[CH]S; 364.9
C-H: CS(=O)(=O)COC(=O)[C](O)S + [H]; 344.3
C-O: CS(=O)(=O)COC(=O)[CH]S + [OH]; 336.6
C-S: [CH3] + O=C(OC[S](=O)=O)C(O)S; 307.4
C-S: C[S](=O)=O + [CH2]OC(=O)C(O)S; 284.5
C-S: CS(=O)(=O)COC(=O)[CH]O + [SH]; 250.0

**CSC(O)C(=O)OCC#N**

C-C: [CH2]OC(=O)C(O)SC + [C]#N; 478.2
O-H: CSC([O])C(=O)OCC#N + [H]; 440.1
C-O: CSC(O)[C]=O + N#CC[O]; 422.9
C-H: [CH2]SC(O)C(=O)OCC#N + [H]; 403.8
C-H: CSC(O)C(=O)O[CH]C#N + [H]; 383.8
C-C: CS[CH]O + N#CCO[C]=O; 365.9
C-H: CS[C](O)C(=O)OCC#N + [H]; 348.1
C-O: CS[CH]C(=O)OCC#N + [OH]; 337.8
C-S: [CH3] + N#CCOC(=O)C(O)[S]; 320.9
C-O: CSC(O)C([O])=O + [CH2]C#N; 305.8
C-S: C[S] + N#CCOC(=O)[CH]O; 242.8

**CSC(O)C(=O)OCC(C)C**

O-H: CSC([O])C(=O)OCC(C)C + [H]; 444.7
C-H: [CH2]C(C)COC(=O)C(O)SC + [H]; 429.2
C-O: CSC(O)[C]=O + CC(C)C[O]; 428.2
C-H: CSC(O)C(=O)O[CH]C(C)C + [H]; 416.5
C-H: CSC(O)C(=O)OC[C](C)C + [H]; 407.3
C-H: [CH2]SC(O)C(=O)OCC(C)C + [H]; 400.1
C-C: [CH2]OC(=O)C(O)SC + C[CH]C; 376.7
C-C: C[CH]COC(=O)C(O)SC + [CH3]; 372.4
C-O: CSC(O)C([O])=O + [CH2]C(C)C; 369.5
C-C: CS[CH]O + CC(C)CO[C]=O; 362.0
C-O: CS[CH]C(=O)OCC(C)C + [OH]; 347.2
C-H: CS[C](O)C(=O)OCC(C)C + [H]; 343.0
C-S: [CH3] + CC(C)COC(=O)C(O)[S]; 317.8
C-S: C[S] + CC(C)COC(=O)[CH]O; 247.3

**CSC(O)C(=O)OCC(F)(F)F**

C-F: CSC(O)C(=O)OC[C](F)F + [F]; 531.5
O-H: CSC([O])C(=O)OCC(F)(F)F + [H]; 441.0
C-H: CSC(O)C(=O)O[CH]C(F)(F)F + [H]; 422.1
C-O: CSC(O)[C]=O + [O]CC(F)(F)F; 420.8
C-C: [CH2]OC(=O)C(O)SC + F[C](F)F; 402.8
C-H: [CH2]SC(O)C(=O)OCC(F)(F)F + [H]; 399.8
C-C: CS[CH]O + O=[C]OCC(F)(F)F; 363.5
C-O: CSC(O)C([O])=O + [CH2]C(F)(F)F; 352.6
C-O: CS[CH]C(=O)OCC(F)(F)F + [OH]; 338.5
C-H: CS[C](O)C(=O)OCC(F)(F)F + [H]; 337.7
C-S: [CH3] + O=C(OCC(F)(F)F)C(O)[S]; 319.6
C-S: C[S] + O=C([CH]O)OCC(F)(F)F; 242.0

**CSC(O)C(=O)OCC1CC1**

C-H: CSC(O)C(=O)OCC1[CH]C1 + [H]; 456.5
C-H: CSC(O)C(=O)OC[C]1CC1 + [H]; 451.3
O-H: CSC([O])C(=O)OCC1CC1 + [H]; 443.5
C-O: CSC(O)[C]=O + [O]CC1CC1; 426.8
C-C: [CH2]OC(=O)C(O)SC + [CH]1CC1; 419.4
C-H: CSC(O)C(=O)O[CH]C1CC1 + [H]; 405.7
C-H: [CH2]SC(O)C(=O)OCC1CC1 + [H]; 398.1
C-C: CS[CH]O + O=[C]OCC1CC1; 360.8
C-O: CSC(O)C([O])=O + [CH2]C1CC1; 355.6
C-O: CS[CH]C(=O)OCC1CC1 + [OH]; 347.1
C-H: CS[C](O)C(=O)OCC1CC1 + [H]; 345.9
C-S: [CH3] + O=C(OCC1CC1)C(O)[S]; 317.8
C-S: C[S] + O=C([CH]O)OCC1CC1; 246.2

**CSC(O)C(=O)OCCc1ccccc1**

C-H: CSC(O)C(=O)OCCc1c[c]ccc1 + [H]; 471.6
C-H: CSC(O)C(=O)OCCc1cc[c]cc1 + [H]; 470.1
C-H: CSC(O)C(=O)OCCc1[c]cccc1 + [H]; 463.7
O-H: CSC([O])C(=O)OCCc1ccccc1 + [H]; 436.4
C-C: [CH2]COC(=O)C(O)SC + [c]1ccccc1; 433.3
C-O: CSC(O)[C]=O + [O]CCc1ccccc1; 424.6
C-H: CSC(O)C(=O)O[CH]Cc1ccccc1 + [H]; 413.2
C-H: [CH2]SC(O)C(=O)OCCc1ccccc1 + [H]; 397.2
C-H: CSC(O)C(=O)OC[CH]c1ccccc1 + [H]; 374.7
C-O: CSC(O)C([O])=O + [CH2]Cc1ccccc1; 365.5
C-C: CS[CH]O + O=[C]OCCc1ccccc1; 358.4
C-H: CS[C](O)C(=O)OCCc1ccccc1 + [H]; 351.0
C-O: CS[CH]C(=O)OCCc1ccccc1 + [OH]; 341.7
C-C: [CH2]OC(=O)C(O)SC + [CH2]c1ccccc1; 327.8
C-S: [CH3] + O=C(OCCc1ccccc1)C(O)[S]; 316.1
C-S: C[S] + O=C([CH]O)OCCc1ccccc1; 242.2

**CSC(O)C(=O)OCNC(C)=O**

N-H: CSC(O)C(=O)OC[N]C(C)=O + [H]; 455.4
O-H: CSC([O])C(=O)OCNC(C)=O + [H]; 441.5
C-O: CSC(O)[C]=O + CC(=O)NC[O]; 422.7
C-H: CSC(O)C(=O)O[CH]NC(C)=O + [H]; 413.9
C-H: [CH2]C(=O)NCOC(=O)C(O)SC + [H]; 411.8
C-N: [CH2]OC(=O)C(O)SC + CC([NH])=O; 411.1
C-N: CSC(O)C(=O)OC[NH] + C[C]=O; 409.7
C-H: [CH2]SC(O)C(=O)OCNC(C)=O + [H]; 402.6
C-C: CSC(O)C(=O)OCN[C]=O + [CH3]; 377.5
C-C: CS[CH]O + CC(=O)NCO[C]=O; 356.3
C-O: CSC(O)C([O])=O + [CH2]NC(C)=O; 344.8
C-H: CS[C](O)C(=O)OCNC(C)=O + [H]; 339.7
C-O: CS[CH]C(=O)OCNC(C)=O + [OH]; 334.9
C-S: [CH3] + CC(=O)NCOC(=O)C(O)[S]; 313.2
C-S: C[S] + CC(=O)NCOC(=O)[CH]O; 237.7

**CSC(O)C(=O)OCS**

O-H: CSC([O])C(=O)OCS + [H]; 441.8
C-O: CSC(O)[C]=O + [O]CS; 419.6
C-H: CSC(O)C(=O)O[CH]S + [H]; 406.3
C-H: [CH2]SC(O)C(=O)OCS + [H]; 397.7
S-H: CSC(O)C(=O)OC[S] + [H]; 365.3
C-C: CS[CH]O + O=[C]OCS; 360.5
C-O: CS[CH]C(=O)OCS + [OH]; 339.7
C-H: CS[C](O)C(=O)OCS + [H]; 337.0
C-O: CSC(O)C([O])=O + [CH2]S; 334.0
C-S: [CH3] + O=C(OCS)C(O)[S]; 317.1
C-S: [CH2]OC(=O)C(O)SC + [SH]; 312.1
C-S: C[S] + O=C([CH]O)OCS; 241.3